# Calculated geometry (isolated molecules, Å, at the energy minimum)

30
C10H13N3O4
H 0.503 0.756 -2.577
C 0.321 0.951 -1.517
H 2.920 -1.778 -0.886
C -0.177 -0.369 -0.958
H -0.960 2.636 -2.076
H 2.032 2.251 -1.346
H 1.511 1.517 0.181
O -1.453 -0.461 4.785
H 0.897 -1.607 -2.282
C 1.644 1.339 -0.893
C -0.929 1.805 -1.375
H 3.497 0.480 -0.852
C 0.814 -1.479 -1.203
C -0.842 -1.058 1.267
H -2.879 0.852 -0.998
C -2.027 0.768 -1.671
C -0.985 -0.571 2.653
C -1.502 -1.235 3.717
O -0.313 -0.117 0.488
N 2.574 0.246 -1.190
O -1.431 -0.543 -1.502
N -0.606 0.672 3.116
H -1.917 -2.222 3.815
O -1.172 -2.171 0.949
H -2.380 0.823 -2.699
N -0.851 0.787 4.333
H 2.088 -1.012 0.468
C 2.162 -1.041 -0.627
H 0.479 -2.411 -0.758
H -1.019 2.193 -0.362
SMILES: O=C(O[C@]12CCNC[C@@H]1CCO2)c1conn1

30
C10H13N3O2S2
H 1.492 -0.223 -2.342
N -2.731 1.003 3.937
C 0.972 -1.946 -0.388
H -1.959 0.950 -2.979
H 1.393 -2.365 -1.301
C -0.996 0.459 -2.871
O -1.583 -1.758 1.120
C -1.318 1.583 2.396
C 0.164 -0.721 -0.789
H -0.464 1.876 -1.324
H 1.682 1.416 0.222
H -0.624 0.187 -3.857
O -0.313 -0.013 0.408
H 1.688 -1.194 1.518
C 1.011 0.318 -1.522
N -1.631 0.260 2.186
C -1.191 -0.629 1.192
H 2.701 1.615 -1.205
H -0.636 2.130 1.772
C 2.091 -1.575 0.580
H 2.687 -2.456 0.811
S -1.222 -1.072 -1.894
C 0.023 1.310 -2.118
S 3.265 -0.379 -0.103
H 0.515 2.015 -2.788
N -1.956 2.046 3.426
C -2.522 -0.036 3.189
H 0.322 -2.692 0.064
C 2.103 0.900 -0.641
H -2.962 -1.010 3.301
SMILES: O=C(O[C@]12CCSC[C@@H]1CCS2)n1cnnc1

37
C12H14F3N3O4S
H -1.475 -1.767 -0.333
H -1.903 1.275 3.492
O 0.411 -0.038 0.047
O 0.677 -2.259 0.430
C 4.249 -1.498 -1.348
N 2.886 0.139 -0.946
C 2.412 -1.026 -0.595
C -3.409 0.720 -1.393
C -0.456 1.996 2.039
C -0.894 1.054 3.146
F 6.790 -3.576 -2.218
H -2.809 -0.920 0.410
H -3.239 1.174 1.346
H -2.767 2.857 1.279
H 0.622 1.918 1.899
C -0.912 0.023 0.681
S -0.853 -0.603 2.392
O 5.404 -1.987 -1.801
N 3.239 -2.100 -0.829
H -1.481 0.213 -1.927
F 5.561 -3.769 -0.469
F 4.698 -4.010 -2.421
N -2.274 -0.187 -1.444
H -2.568 2.695 -1.218
C -1.171 1.534 0.772
H -4.200 2.535 -0.599
C 1.063 -1.199 0.026
C -2.659 1.898 0.767
C 5.596 -3.354 -1.717
H -3.713 0.934 -2.419
H -0.698 3.034 2.272
H -4.230 0.162 -0.936
O 4.153 -0.180 -1.465
C -3.228 2.037 -0.644
H -0.703 1.992 -0.102
C -1.901 -0.778 -0.174
H -0.220 1.059 3.998
SMILES: O=C(O[C@]12CNCCC[C@H]1CCS2)c1noc(OC(F)(F)F)n1

37
C12H14F3N3O4S
C -2.025 0.533 -0.544
N 1.554 2.106 0.644
N 3.347 2.017 -0.745
F 1.080 5.430 2.981
C 2.283 1.410 -0.296
O 2.534 -0.521 -1.656
C 1.910 0.056 -0.810
C 2.261 3.177 0.728
C -1.808 -0.479 0.590
H -0.326 -4.465 0.798
H -2.547 0.716 -2.606
S 1.265 -3.037 -0.318
H -1.229 1.277 -0.525
C 0.300 -3.630 1.108
H -0.747 -0.202 -3.502
C -0.149 -1.537 -2.120
H 0.754 -1.683 -2.706
H -2.777 -0.804 0.975
C -1.027 -1.760 0.277
N -0.738 -0.269 -2.495
O 2.087 4.268 1.479
H -1.680 -2.463 -0.250
O 0.820 -0.369 -0.180
F -0.130 4.176 1.726
H 0.991 -3.972 1.875
H -2.702 -0.931 -2.000
H 0.080 -1.739 2.112
C -0.536 -2.442 1.549
C -2.076 -0.026 -1.962
F 1.118 3.298 3.238
H -1.308 0.036 1.411
C 0.199 -1.595 -0.628
H -2.960 1.062 -0.347
H -0.812 -2.395 -2.295
C 1.023 4.274 2.358
O 3.337 3.233 -0.042
H -1.368 -2.750 2.183
SMILES: O=C(O[C@]12CNCCC[C@@H]1CCS2)c1noc(OC(F)(F)F)n1

48
C16H26N2O2S2
H -1.252 3.463 -0.898
H -2.901 -2.536 1.781
H 2.976 1.216 -0.209
H 0.309 -2.327 -2.197
H 0.992 -2.486 1.719
S 1.540 3.136 1.350
H 0.456 5.102 2.041
C -1.137 -1.606 0.552
H 2.057 0.054 -4.718
O -2.193 -1.613 -0.050
C 1.936 0.897 -0.108
S -0.022 -0.748 -3.963
H -2.409 2.569 0.072
C -1.638 -4.107 2.265
H -1.334 -1.672 -2.234
C -0.214 -3.993 2.807
H 0.454 -4.727 2.364
H 2.277 -1.335 -3.652
H 1.159 2.724 -0.960
H -1.294 3.347 2.155
H 1.850 0.365 0.841
C 0.288 4.431 1.200
C -0.445 1.710 0.038
C 1.736 -0.394 -3.779
C 0.099 -0.445 -1.192
H 0.469 -1.979 3.330
N -1.027 -1.969 1.868
C -1.125 3.870 1.211
N -2.118 -2.724 2.400
H -0.686 1.325 -2.071
H 0.470 4.993 0.281
H 2.151 -0.977 -1.122
O 0.043 -1.181 0.072
H 3.064 0.767 -2.559
C -1.375 2.919 0.046
H -2.266 -4.779 2.844
C 0.188 -2.543 2.444
C -0.796 0.786 -1.127
C 1.583 -0.050 -1.259
C 1.024 2.118 -0.058
H 1.479 1.485 -2.793
H -1.836 4.698 1.163
C -0.281 -1.415 -2.311
C 1.995 0.541 -2.610
H -0.209 -4.125 3.886
H -1.837 0.473 -1.059
H -0.574 1.167 0.981
H -1.628 -4.428 1.217
SMILES: O=C(O[C@]12CSCC[C@H]1C[C@@H]1SCCC[C@H]1C2)N1CCCN1

48
C16H26N2O2S2
O 2.371 0.817 1.059
H -1.510 -5.272 -1.126
H -1.693 3.570 3.055
S -1.678 -3.008 -1.731
H 0.484 3.216 4.675
O 0.462 1.059 -0.157
H -0.200 -0.816 -2.767
C -1.568 -4.359 -0.535
H 1.839 1.794 3.283
H 2.207 -0.602 -2.529
H -2.531 -0.334 -2.073
H 0.547 -4.224 -0.207
H 2.432 3.346 2.692
H -1.068 1.927 3.278
N -0.471 2.849 1.509
C -0.368 -4.214 0.387
H -2.622 -1.711 0.020
H -1.933 0.503 -0.642
C -0.404 -0.010 -2.052
H 0.515 4.527 3.489
H -1.367 1.242 -3.494
C 0.770 -0.028 -1.062
H 1.630 -1.359 0.390
C 0.736 1.619 -3.641
C -0.508 -1.650 0.411
C -1.696 -1.619 -0.554
C -0.506 1.305 -2.822
H 0.992 -2.139 -1.060
H 0.404 -2.894 1.904
C 1.541 2.736 2.824
C 0.441 3.446 3.613
H -0.497 3.785 1.116
S 2.211 1.791 -2.613
N 0.900 2.464 1.528
C 2.095 0.195 -1.790
C -1.721 -0.311 -1.339
H -0.697 2.118 -2.119
C -0.450 -2.943 1.226
H 0.626 2.565 -4.170
H -2.494 -4.393 0.044
C 1.319 1.373 0.819
C -0.822 2.931 2.928
H -0.327 -5.079 1.054
H -1.347 -3.000 1.852
H 2.923 0.142 -1.089
H 0.914 0.838 -4.384
H -0.678 -0.829 1.118
C 0.801 -1.362 -0.317
SMILES: O=C(O[C@]12CSCC[C@@H]1C[C@H]1SCCC[C@H]1C2)N1CCCN1